# Tautomeric equilibria, calculated (gas phase, 298.15 K, ±2 kJ/mol)

tautomer A	tautomer B	ΔH (A to B) (kJ/mol)	ΔG (A to B) (kJ/mol)
CC(C)=C1N=C([N+](=O)[O-])C=CN1	CC(C)c1nccc([N+](=O)[O-])n1	-83	-79